## Conformers (computed, gas phase, atoms numbered as in the SMILES, hydrogens last, from a machine-learned potential, ±0.4 kJ/mol)

### CN(C)[C@@H](Cl)NC(=O)c1ccccc1

| conformer | shape | ΔE (kJ/mol) |
| --- | --- | --- |
| 1 | C1-N2-C4-Cl5 65°; N2-C4-N6-C7 136°; C4-N6-C7-O8 -10°; N6-C7-C9-C10 22° | 0.0 |
| 2 | C1-N2-C4-Cl5 69°; N2-C4-N6-C7 102°; C4-N6-C7-O8 -7°; N6-C7-C9-C10 19° | 0.2 |
| 3 | C1-N2-C4-Cl5 -65°; N2-C4-N6-C7 105°; C4-N6-C7-O8 -9°; N6-C7-C9-C10 -28° | 1.1 |
| 4 | C1-N2-C4-Cl5 64°; N2-C4-N6-C7 123°; C4-N6-C7-O8 153°; N6-C7-C9-C10 149° | 9.4 |
| 5 | C1-N2-C4-Cl5 165°; N2-C4-N6-C7 110°; C4-N6-C7-O8 -5°; N6-C7-C9-C10 19° | 13.9 |

### C=CN(C(=O)O)c1ccc(Cl)cc1

| conformer | shape | ΔE (kJ/mol) |
| --- | --- | --- |
| 1 | C1-C2-N3-C4 -179°; C2-N3-C4-O5 0°; N3-C4-O6-H17 -180°; C2-N3-C7-C8 89° | 0.0 |
| 2 | C1-C2-N3-C4 -175°; C2-N3-C4-O5 178°; N3-C4-O6-H17 -180°; C2-N3-C7-C8 77° | 3.9 |
| 3 | C1-C2-N3-C4 5°; C2-N3-C4-O5 4°; N3-C4-O6-H17 180°; C2-N3-C7-C8 -118° | 14.0 |
| 4 | C1-C2-N3-C4 179°; C2-N3-C4-O5 -1°; N3-C4-O6-H17 0°; C2-N3-C7-C8 93° | 17.0 |
| 5 | C1-C2-N3-C4 31°; C2-N3-C4-O5 -177°; N3-C4-O6-H17 178°; C2-N3-C7-C8 -135° | 18.9 |